Deprotonation enthalpies (calculated, gas phase, 298.15 K, ±2 kJ/mol)

CP(C)c1cc(CC(=O)O)[nH]n1:

ion formed: atom; deprotonation enthalpy (kJ/mol)
CP(C)c1cc(CC(=O)[O-])[nH]n1: O; 1371
CP(C)c1cc(CC(=O)O)[n-]n1: N; 1379
CP(C)c1cc([CH-]C(=O)O)[nH]n1: C; 1421

CP(C)c1cc(CC(=O)O)n[nH]1:

CP(C)c1cc(CC(=O)O)n[n-]1: N; 1387
CP(C)c1cc(CC(=O)[O-])n[nH]1: O; 1428
CP(C)c1cc([CH-]C(=O)O)n[nH]1: C; 1475

CP(C)c1ccn[nH]1:

CP(C)c1ccn[n-]1: N; 1457

CS(=O)(=O)c1cc(C#N)[nH]n1:

CS(=O)(=O)c1cc(C#N)[n-]n1: N; 1322
[CH2-]S(=O)(=O)c1cc(C#N)[nH]n1: C; 1490

CS(=O)(=O)c1cc(C(=O)O)n[nH]1:

CS(=O)(=O)c1cc(C(=O)O)n[n-]1: N; 1326
CS(=O)(=O)c1cc(C(=O)[O-])n[nH]1: O; 1400
[CH2-]S(=O)(=O)c1cc(C(=O)O)n[nH]1: C; 1447

CS(=O)(=O)c1cc(C(F)(F)F)n[nH]1:

CS(=O)(=O)c1cc(C(F)(F)F)n[n-]1: N; 1346
[CH2-]S(=O)(=O)c1cc(C(F)(F)F)n[nH]1: C; 1456

CS(=O)(=O)c1cc(C(N)=O)[nH]n1:

CS(=O)(=O)c1cc(C(N)=O)[n-]n1: N; 1354
CS(=O)(=O)c1cc(C([NH-])=O)[nH]n1: N; 1416
[CH2-]S(=O)(=O)c1cc(C(N)=O)[nH]n1: C; 1513

CS(=O)(=O)c1ccn[nH]1:

CS(=O)(=O)c1ccn[n-]1: N; 1397
[CH2-]S(=O)(=O)c1ccn[nH]1: C; 1489